**Conformers of C#Cc1cccc(CCOC)c1 (computed, isolated molecules, atoms numbered as in the SMILES, hydrogens last, from a machine-learned potential, ±0.004 eV)**

| conformer | shape | ΔE (eV) |
| --- | --- | --- |
| 1 | C6-C7-C8-C9 90°; C7-C8-C9-O10 -180°; C8-C9-O10-C11 -180° | 0.000 |
| 2 | C6-C7-C8-C9 86°; C7-C8-C9-O10 -178°; C8-C9-O10-C11 -180° | 0.000 |
| 3 | C6-C7-C8-C9 81°; C7-C8-C9-O10 -67°; C8-C9-O10-C11 177° | 0.003 |
| 4 | C6-C7-C8-C9 100°; C7-C8-C9-O10 68°; C8-C9-O10-C11 -176° | 0.009 |
| 5 | C6-C7-C8-C9 87°; C7-C8-C9-O10 -177°; C8-C9-O10-C11 -78° | 0.049 |